Calculated reaction thermochemistry (gas phase, 298.15 K, ±5 kJ/mol)

{"reaction": "COC(=O)C(C(O)CO)N(C(=O)c1nn[nH]n1)c1nonc1Cl + Cl (hydrogen chloride) ⇌ COC(=O)C(C(O)CO)N(C(=O)c1nn[nH]n1)c1cnon1 + ClCl (chlorine)", "delta_h_kj_per_mol": 93, "gibbs_energy_of_reaction_kj_per_mol": 89, "log10_k": -15.5}
{"reaction": "O=C(OCCl)C(C(O)CO)N(C(=O)c1nn[nH]n1)c1cnon1 + Cl (hydrogen chloride) ⇌ COC(=O)C(C(O)CO)N(C(=O)c1nn[nH]n1)c1cnon1 + ClCl (chlorine)", "delta_h_kj_per_mol": 104, "gibbs_energy_of_reaction_kj_per_mol": 100, "log10_k": -17.5}